Geometry (computed, gas phase, Å, at the energy minimum):

16
C3H9O3P
O 1.0772 0.3490 -0.0713
C -1.0022 -0.6646 -2.1502
H -1.2474 -1.5435 1.9752
H -0.1118 -0.2136 -2.5836
H 1.7337 1.5718 1.4774
P -0.4059 -0.0957 0.2960
H -1.3038 -1.5240 -2.7378
H 2.4869 1.8050 -0.1124
H -1.8068 0.0656 -2.1089
O -0.7120 -1.1530 -0.8336
C -0.2679 -1.1407 1.7305
H 0.8287 2.3939 0.1874
H 0.4310 -1.9521 1.5453
H 0.0826 -0.5387 2.5666
O -1.3348 1.0273 0.4154
C 1.5526 1.6134 0.4040

Structure: COP(C)(=O)OC

21
C5H11O4P
C 1.1034 -0.1243 1.9023
C 0.2683 -2.8592 -1.7418
H -0.9159 3.2149 -0.1718
O 0.8553 -2.3697 -0.5340
H 0.9105 -0.0589 2.9702
C -1.0072 3.0971 0.9062
H 0.8923 -3.5347 -2.3111
H 1.5807 -1.1288 -2.0835
O 0.1587 0.6162 -0.5263
H 2.0371 0.3796 1.6647
H -0.7917 4.0382 1.3991
H -1.2649 -0.8330 -0.9285
H 1.1617 -1.1688 1.6033
H -2.0097 2.7603 1.1606
P -0.2420 0.6322 1.0223
H -0.6364 0.0834 -2.3202
O -0.0345 2.1569 1.3782
O -1.5745 0.0818 1.2692
C 0.6593 -1.4564 -1.6165
H -0.7782 -3.1246 -1.6605
C -0.3723 -0.4022 -1.3817

Structure: CO[P@@](C)(=O)OC[C@@H]1CO1

21
C5H11O4P
H -0.4149 3.1072 0.8413
H -0.2380 -2.0327 1.0679
H -0.3877 -1.5535 -2.1437
C 0.5882 -1.9510 -1.8981
C -0.5909 -1.2097 1.6860
H 0.0993 -1.0488 2.5100
H 0.4628 0.6976 -1.7879
P -0.7011 0.2484 0.6728
H 2.3466 -1.4627 -0.6620
C -1.3038 2.6801 1.3019
H -1.5784 -1.4505 2.0721
O 1.6756 -1.4291 -2.6732
H -2.1249 2.6718 0.5894
C 1.2367 0.3940 -1.0857
O -1.6051 0.1689 -0.4752
C 1.5759 -1.0505 -1.3046
H 2.1166 1.0201 -1.2134
O -1.0312 1.3471 1.7551
O 0.7973 0.6121 0.2638
H -1.5736 3.2537 2.1809
H 0.6508 -3.0125 -1.6976

Structure: CO[P@@](C)(=O)OC[C@H]1CO1